# Proton affinities, calculated (isolated molecules, 298.15 K, machine-learned potential, ±0.5 kcal/mol)

## C#CC1CC(C(=O)OC)OC1=O

ion formed,atom,proton affinity (kcal/mol)
C#CC1CC(C(=O)OC)OC1=[OH+],O,199.7
C#CC1CC(C(=[OH+])OC)OC1=O,O,195.9
C#CC1CC(C(=O)OC)[OH+]C1=O,O,186.3
C#CC1CC(C(=O)[OH+]C)OC1=O,O,178.8

## C#CC1CC(C(C)(C)C)OC1=O

ion formed,atom,proton affinity (kcal/mol)
C#CC1CC(C(C)(C)C)OC1=[OH+],O,203.9
C#CC1CC(C(C)(C)C)[OH+]C1=O,O,184.8

## C#CC1CC(C(C)=O)C(=O)O1

ion formed,atom,proton affinity (kcal/mol)
C#CC1CC(C(C)=O)C(=[OH+])O1,O,203.7
C#CC1CC(C(C)=[OH+])C(=O)O1,O,202.0
C#CC1CC(C(C)=O)C(=O)[OH+]1,O,179.8

## C#CC1CC(C(C)=O)OC1=O

ion formed,atom,proton affinity (kcal/mol)
C#CC1CC(C(C)=O)OC1=[OH+],O,199.0
C#CC1CC(C(C)=[OH+])OC1=O,O,195.0
C#CC1CC(C(C)=O)[OH+]C1=O,O,186.2